# Computed conformers of C=Cc1ncc([Si](C)(C)CCN)n1C(=O)OCC(C)=O (gas phase, atoms numbered as in the SMILES, hydrogens last, ±0.4 kJ/mol)

{"conformer": "1", "shape": "C1-C2-C3-N4 0°; C5-C6-Si7-C8 -114°; C6-Si7-C10-C11 -40°; Si7-C10-C11-N12 177°; C10-C11-N12-H35 -66°", "relative_energy_kj_per_mol": 0.0}
{"conformer": "2", "shape": "C1-C2-C3-N4 10°; C5-C6-Si7-C8 -2°; C6-Si7-C10-C11 56°; Si7-C10-C11-N12 -68°; C10-C11-N12-H35 -55°", "relative_energy_kj_per_mol": 1.9}
{"conformer": "3", "shape": "C1-C2-C3-N4 18°; C5-C6-Si7-C8 -3°; C6-Si7-C10-C11 179°; Si7-C10-C11-N12 179°; C10-C11-N12-H35 178°", "relative_energy_kj_per_mol": 8.8}
{"conformer": "4", "shape": "C1-C2-C3-N4 18°; C5-C6-Si7-C8 -120°; C6-Si7-C10-C11 180°; Si7-C10-C11-N12 -179°; C10-C11-N12-H35 59°", "relative_energy_kj_per_mol": 9.1}
{"conformer": "5", "shape": "C1-C2-C3-N4 -18°; C5-C6-Si7-C8 -118°; C6-Si7-C10-C11 -75°; Si7-C10-C11-N12 -180°; C10-C11-N12-H35 -59°", "relative_energy_kj_per_mol": 10.1}